Calculated positions (Å), relaxed molecules. Atoms in no particular order

C1: at (-0.458, 0.796, -3.124)
H2: at (-4.760, 0.606, 1.093)
C3: at (-2.846, 1.466, 0.630)
C4: at (-3.370, -0.866, 0.377)
C5: at (1.296, -0.493, 0.402)
C6: at (-1.553, 1.234, 0.173)
H7: at (-4.068, -1.686, 0.453)
C8: at (0.233, -0.390, -0.669)
H9: at (0.197, -1.341, -1.204)
H10: at (-0.857, 2.055, 0.080)
H11: at (-3.141, 2.469, 0.901)
C12: at (3.363, -1.497, 1.167)
H13: at (-0.653, -0.213, -3.480)
O14: at (1.980, 0.117, -2.551)
C15: at (-1.158, -0.057, -0.188)
C16: at (1.260, 0.286, 1.556)
H17: at (-1.343, 1.240, -2.679)
C18: at (2.260, 0.178, 2.515)
C19: at (3.303, -0.714, 2.311)
C20: at (-3.757, 0.421, 0.737)
H21: at (-1.783, -2.101, -0.365)
H22: at (4.183, -2.184, 1.025)
O23: at (0.988, 2.060, -1.369)
H24: at (0.447, 0.977, 1.721)
C25: at (2.358, -1.379, 0.216)
Cl26: at (4.548, -0.855, 3.505)
C27: at (-2.080, -1.098, -0.085)
H28: at (-0.082, 1.414, -3.937)
H29: at (2.231, 0.778, 3.412)
S30: at (0.849, 0.750, -1.936)
H31: at (2.408, -1.971, -0.687)

Bonds of each atom but hydrogen, with their lengths:
C1: H13 1.088, H17 1.086, H28 1.088, S30 1.767
C3: C6 1.391, H11 1.080, C20 1.390
C4: H7 1.080, C20 1.391, C27 1.390
C5: C8 1.512, C16 1.393, C25 1.396
C6: C3 1.391, H10 1.080, C15 1.398
C8: C5 1.512, H9 1.092, C15 1.509, S30 1.812
C12: C19 1.388, H22 1.079, C25 1.389
O14: S30 1.435
C15: C6 1.398, C8 1.509, C27 1.394
C16: C5 1.393, C18 1.390, H24 1.080
C18: C16 1.390, C19 1.387, H29 1.080
C19: C12 1.388, C18 1.387, Cl26 1.731
C20: H2 1.080, C3 1.390, C4 1.391
O23: S30 1.434
C25: C5 1.396, C12 1.389, H31 1.081
Cl26: C19 1.731
C27: C4 1.390, C15 1.394, H21 1.083
S30: C1 1.767, C8 1.812, O14 1.435, O23 1.434

Double bonds: O14=S30, O23=S30
Aromatic bonds: C3:C6, C3:C20, C4:C20, C4:C27, C5:C16, C5:C25, C6:C15, C12:C19, C12:C25, C15:C27, C16:C18, C18:C19

SMILES: CS(=O)(=O)[C@H](c1ccccc1)c1ccc(Cl)cc1

Atoms in the order of the SMILES: C1, S30, O14, O23, C8, C15, C6, C3, C20, C4, C27, C5, C25, C12, C19, Cl26, C18, C16

O1: at (-1.721, 0.900, -0.839)
H2: at (1.849, 0.577, 0.709)
O3: at (-2.701, 1.826, -0.336)
C4: at (-0.785, 0.652, 0.095)
H5: at (2.374, -0.399, -0.668)
H6: at (-0.003, -0.559, -1.442)
H7: at (0.375, -1.367, 1.482)
H8: at (0.885, -2.323, 0.085)
C9: at (1.625, 0.308, -0.321)
C10: at (0.240, -0.328, -0.405)
H11: at (-0.832, -2.049, 0.386)
O12: at (-0.813, 1.172, 1.185)
H13: at (-2.340, 1.980, 0.563)
H14: at (1.690, 1.206, -0.934)
C15: at (0.157, -1.597, 0.440)

Bonds of each atom but hydrogen, with their lengths:
O1: O3 1.439, C4 1.345
O3: O1 1.439, H13 0.981
C4: O1 1.345, C10 1.504, O12 1.208
C9: H2 1.088, H5 1.087, C10 1.526, H14 1.089
C10: C4 1.504, H6 1.090, C9 1.526, C15 1.527
O12: C4 1.208
C15: H7 1.089, H8 1.088, C10 1.527, H11 1.089

Double bond: C4=O12

SMILES: CC(C)C(=O)OO

Atoms in the order of the SMILES: C9, C10, C15, C4, O12, O1, O3